Isomers, computed (gas phase, 298.15 K)

C9H13F3O2S2 (±0.7 kcal/mol)

| isomer | enthalpy above the lowest of these (kcal/mol) |
| --- | --- |
| O=C[C@@H]1C[C@@H](C(F)(F)F)SCSC[C@@H]1CO | 16.3 |
| CS[C@@]1(O)C[C@@H]2C[C@@H](C(F)(F)F)CS[C@@H]2O1 | 0.0 |

C10H15FO4S2 (±0.3 kcal/mol)

| isomer | enthalpy above the lowest of these (kcal/mol) |
| --- | --- |
| CS(=O)(=O)[C@@H]1C[C@@H]2O[C@@H](F)S[C@]23CC[C@H]3CO1 | 26.9 |
| CS(=O)(=O)[C@@H]1C[C@@H]2O[C@@H](F)S[C@@]23CC[C@@H]3CO1 | 7.5 |
| CS(=O)(=O)[C@@H]1C[C@@H]2O[C@H](F)S[C@]23CC[C@@H]3CO1 | 3.4 |
| CS(=O)(=O)[C@@H]1C[C@@H]2O[C@@H](F)S[C@@]23CC[C@H]3CO1 | 0.0 |

C11H16O3 (±0.6 kcal/mol)

| isomer | enthalpy above the lowest of these (kcal/mol) |
| --- | --- |
| C=C(C)CC(OC)(OC)c1ccco1 | 8.1 |
| C=C[C@@H](OC/C=C/CC(=O)O)C(=C)C | 0.0 |

C5H10BrP (±0.17 kcal/mol)

| isomer | enthalpy above the lowest of these (kcal/mol) |
| --- | --- |
| CP(C)[C@@H]1C[C@@H]1Br | 1.1 |
| CP(C)[C@@H]1C[C@H]1Br | 0.0 |

C8H11N3OS (±0.2 kcal/mol)

| isomer | enthalpy above the lowest of these (kcal/mol) |
| --- | --- |
| CS[C@@H]1CC[C@@H]1/C=N\c1ncon1 | 3.7 |
| CS[C@@H]1CC[C@H]1/C=N\c1ncon1 | 3.1 |
| CS[C@@H]1CC[C@@H]1/C=N/c1ncon1 | 0.9 |
| CS[C@@H]1CC[C@H]1/C=N/c1ncon1 | 0.0 |

C8H15N2O2P (±0.2 kcal/mol)

| isomer | enthalpy above the lowest of these (kcal/mol) |
| --- | --- |
| CN(C)[C@@H]1C(=O)NC(=O)[C@@H]1P(C)C | 1.7 |
| CN(C)[C@@H]1C(=O)NC(=O)[C@H]1P(C)C | 0.0 |

C5H8F2O3 (±0.5 kcal/mol)

| isomer | enthalpy above the lowest of these (kcal/mol) |
| --- | --- |
| O=C(CO)C[C@@H](O)C(F)F | 19.9 |
| COC(=O)[C@@H](O)CC(F)F | 10.8 |
| CC(=O)O[C@@H](O)CC(F)F | 0.0 |

C13H11BN4O2 (±0.9 kcal/mol)

| isomer | enthalpy above the lowest of these (kcal/mol) |
| --- | --- |
| OB(O)c1cccc(/N=C/c2cccc3nn[nH]c23)c1 | 20.6 |
| OB(O)c1cnccc1Nc1cccc2cncnc12 | 0.0 |